# Effects of one substituent, calculated (isolated molecules, 298.15 K, machine-learned potential, ±0.5 kcal/mol)

## Bond dissociation enthalpy

| substituent | molecule | product | bond dissociation enthalpy (kcal/mol) |
| --- | --- | --- | --- |
| dihydroxyboryl | OB(O)CC(O)Oc1ccccc1 | [O]C(CB(O)O)Oc1ccccc1 + [H] | 106.4 |
| propargyl | C#CCCC(O)Oc1ccccc1 | C#CCCC([O])Oc1ccccc1 + [H] | 106.4 |
| H | CC(O)Oc1ccccc1 | CC([O])Oc1ccccc1 + [H] | 106.7 |
| fluoromethyl | OC(CCF)Oc1ccccc1 | [O]C(CCF)Oc1ccccc1 + [H] | 107.0 |
| acetyl | CC(=O)CC(O)Oc1ccccc1 | CC(=O)CC([O])Oc1ccccc1 + [H] | 108.7 |
| methoxymethyl | COCCC(O)Oc1ccccc1 | COCCC([O])Oc1ccccc1 + [H] | 109.9 |

| substituent | molecule | product | bond dissociation enthalpy (kcal/mol) |
| --- | --- | --- | --- |
| tert-butyl | C=CCN(C)C(=O)CC(C)(C)C | [CH2]C=C + C[N]C(=O)CC(C)(C)C | 74.4 |
| benzyl | C=CCN(C)C(=O)CCc1ccccc1 | [CH2]C=C + C[N]C(=O)CCc1ccccc1 | 74.9 |
| methyl | C=CCN(C)C(=O)CC | [CH2]C=C + CCC(=O)[N]C | 75.3 |
| H | C=CCN(C)C(C)=O | [CH2]C=C + C[N]C(C)=O | 75.3 |
| cyclopropyl | C=CCN(C)C(=O)CC1CC1 | [CH2]C=C + C[N]C(=O)CC1CC1 | 75.3 |
| ethyl | C=CCN(C)C(=O)CCC | [CH2]C=C + CCCC(=O)[N]C | 75.5 |
| phenyl | C=CCN(C)C(=O)Cc1ccccc1 | [CH2]C=C + C[N]C(=O)Cc1ccccc1 | 75.6 |
| trifluoromethyl | C=CCN(C)C(=O)CC(F)(F)F | [CH2]C=C + C[N]C(=O)CC(F)(F)F | 75.7 |
| chloro | C=CCN(C)C(=O)CCl | [CH2]C=C + C[N]C(=O)CCl | 75.8 |
| bromo | C=CCN(C)C(=O)CBr | [CH2]C=C + C[N]C(=O)CBr | 75.9 |
| ethynyl | C#CCC(=O)N(C)CC=C | C#CCC(=O)[N]C + [CH2]C=C | 75.9 |
| dimethylamino | C=CCN(C)C(=O)CN(C)C | [CH2]C=C + C[N]C(=O)CN(C)C | 76.0 |
| vinyl | C=CCC(=O)N(C)CC=C | C=CCC(=O)[N]C + [CH2]C=C | 76.0 |
| aminomethyl | C=CCN(C)C(=O)CCN | [CH2]C=C + C[N]C(=O)CCN | 76.1 |
| 4-nitrophenyl | C=CCN(C)C(=O)Cc1ccc([N+](=O)[O-])cc1 | [CH2]C=C + C[N]C(=O)Cc1ccc([N+](=O)[O-])cc1 | 76.2 |
| nitro | C=CCN(C)C(=O)C[N+](=O)[O-] | [CH2]C=C + C[N]C(=O)C[N+](=O)[O-] | 76.5 |
| methoxycarbonyl | C=CCN(C)C(=O)CC(=O)OC | [CH2]C=C + C[N]C(=O)CC(=O)OC | 76.5 |
| acetamido | C=CCN(C)C(=O)CNC(C)=O | [CH2]C=C + C[N]C(=O)CNC(C)=O | 76.6 |
| cyano | C=CCN(C)C(=O)CC#N | [CH2]C=C + C[N]C(=O)CC#N | 76.6 |
| methylsulfonyl | C=CCN(C)C(=O)CS(C)(=O)=O | [CH2]C=C + C[N]C(=O)CS(C)(=O)=O | 77.3 |

## Hydrolysis of the C(=O)-N bond with O

| substituent | molecule | product | reaction enthalpy (kcal/mol) |
| --- | --- | --- | --- |
| ethynyl | C#CCN(C)C(=O)CCCl | C#CCNC + O=C(O)CCCl | 5.2 |
| methoxycarbonyl | COC(=O)CN(C)C(=O)CCCl | CNCC(=O)OC + O=C(O)CCCl | 6.3 |
| hydroxy | CN(CO)C(=O)CCCl | CNCO + O=C(O)CCCl | 6.6 |
| H | CN(C)C(=O)CCCl | CNC + O=C(O)CCCl | 6.7 |
| cyclobutyl | CN(CC1CCC1)C(=O)CCCl | CNCC1CCC1 + O=C(O)CCCl | 6.9 |
| 4-methylphenyl | Cc1ccc(CN(C)C(=O)CCCl)cc1 | CNCc1ccc(C)cc1 + O=C(O)CCCl | 7.4 |